Conformers, computed (gas phase, atoms numbered as in the SMILES, hydrogens last, ±0.004 eV)

CC(=O)O[C@@H]1C=C[C@@H]([Si](C)(C)C)C=C1:

| conformer | shape | relative energy (eV) |
| --- | --- | --- |
| 1 | C1-C2-O4-C5 -180°; C2-O4-C5-C6 -158°; C7-C8-Si9-C10 -179° | 0.000 |
| 2 | C1-C2-O4-C5 -180°; C2-O4-C5-C6 63°; C7-C8-Si9-C10 62° | 0.148 |
| 3 | C1-C2-O4-C5 -5°; C2-O4-C5-C6 -86°; C7-C8-Si9-C10 -178° | 0.336 |

CC(C)(C)[C@@H]1C=C[C@H](C(=O)O)C=C1:

| conformer | shape | relative energy (eV) |
| --- | --- | --- |
| 1 | C1-C2-C5-C6 -174°; C7-C8-C9-O10 -8°; C8-C9-O11-H27 179° | 0.000 |
| 2 | C1-C2-C5-C6 63°; C7-C8-C9-O10 118°; C8-C9-O11-H27 0° | 0.109 |
| 3 | C1-C2-C5-C6 -175°; C7-C8-C9-O10 -9°; C8-C9-O11-H27 0° | 0.229 |

CC(C)(C)[C@@H]1C=C[C@@H](C(=O)O)C=C1:

| conformer | shape | relative energy (eV) |
| --- | --- | --- |
| 1 | C1-C2-C5-C6 -57°; C7-C8-C9-O10 4°; C8-C9-O11-H27 -180° | 0.000 |
| 2 | C1-C2-C5-C6 -176°; C7-C8-C9-O10 -118°; C8-C9-O11-H27 0° | 0.123 |
| 3 | C1-C2-C5-C6 -58°; C7-C8-C9-O10 7°; C8-C9-O11-H27 1° | 0.233 |

CC(C)(C)[C@@H]1C=C[C@H](C2CCC2)C=C1:

| conformer | shape | relative energy (eV) |
| --- | --- | --- |
| 1 | C1-C2-C5-C6 63°; C7-C8-C9-C10 65° | 0.000 |
| 2 | C1-C2-C5-C6 -59°; C7-C8-C9-C10 57° | 0.042 |
| 3 | C1-C2-C5-C6 -176°; C7-C8-C9-C10 168° | 0.056 |
| 4 | C1-C2-C5-C6 -175°; C7-C8-C9-C10 -74° | 0.076 |

CC(C)(C)[C@@H]1C=C[C@@H](C2CCC2)C=C1:

| conformer | shape | relative energy (eV) |
| --- | --- | --- |
| 1 | C1-C2-C5-C6 -176°; C7-C8-C9-C10 -66° | 0.000 |
| 2 | C1-C2-C5-C6 -176°; C7-C8-C9-C10 177° | 0.037 |
| 3 | C1-C2-C5-C6 -58°; C7-C8-C9-C10 -69° | 0.044 |
| 4 | C1-C2-C5-C6 -58°; C7-C8-C9-C10 174° | 0.059 |

CC(C)(C)[C@@H]1C=C[C@H]([C@H]2CO2)C=C1:

| conformer | shape | relative energy (eV) |
| --- | --- | --- |
| 1 | C1-C2-C5-C6 63°; C7-C8-C9-C10 92° | 0.000 |
| 2 | C1-C2-C5-C6 -178°; C7-C8-C9-C10 -25° | 0.021 |
| 3 | C1-C2-C5-C6 62°; C7-C8-C9-C10 -146° | 0.069 |